# Effects of one substituent (computed, gas phase, 298.15 K, from a machine-learned potential, ±0.02 eV)

## Bond dissociation enthalpy

substituent	molecule	product	bond dissociation enthalpy (eV)
carboxy	CC(=O)OCCCCC(=O)O	[CH2]CCOC(C)=O + [CH2]C(=O)O	3.749
methylsulfonyloxy	CC(=O)OCCCCOS(C)(=O)=O	[CH2]CCOC(C)=O + [CH2]OS(C)(=O)=O	4.007
dimethoxyphosphoryloxy	COP(=O)(OC)OCCCCOC(C)=O	[CH2]OP(=O)(OC)OC + [CH2]CCOC(C)=O	4.065
azido	CC(=O)OCCCCN=[N+]=[N-]	[CH2]CCOC(C)=O + [CH2]N=[N+]=[N-]	3.559
mercapto	CC(=O)OCCCCS	[CH2]CCOC(C)=O + [CH2]S	3.637
acetoxy	CC(=O)OCCCCOC(C)=O	[CH2]OC(C)=O + [CH2]CCOC(C)=O	3.896
cyano	CC(=O)OCCCCC#N	[CH2]CCOC(C)=O + [CH2]C#N	3.650
tert-butyl	CC(=O)OCCCCC(C)(C)C	[CH2]CCOC(C)=O + [CH2]C(C)(C)C	3.864
aminomethyl	CC(=O)OCCCCCN	[CH2]CCOC(C)=O + [CH2]CN	3.869
trifluoromethyl	CC(=O)OCCCCC(F)(F)F	[CH2]CCOC(C)=O + [CH2]C(F)(F)F	4.039
bromo	CC(=O)OCCCCBr	[CH2]CCOC(C)=O + [CH2]Br	3.918
phenyl	CC(=O)OCCCCc1ccccc1	[CH2]CCOC(C)=O + [CH2]c1ccccc1	3.370

substituent	molecule	product	bond dissociation enthalpy (eV)
carboxymethyl	O=CN(C[SiH3])CCC(=O)O	O=C[N]C[SiH3] + [CH2]CC(=O)O	3.843
trifluoromethyl	O=CN(C[SiH3])CC(F)(F)F	O=C[N]C[SiH3] + [CH2]C(F)(F)F	3.808
H	CN(C=O)C[SiH3]	[CH3] + O=C[N]C[SiH3]	3.781
cyanomethyl	N#CCCN(C=O)C[SiH3]	[CH2]CC#N + O=C[N]C[SiH3]	3.861
acetamido	CC(=O)NCN(C=O)C[SiH3]	[CH2]NC(C)=O + O=C[N]C[SiH3]	3.690
4-chlorophenyl	O=CN(C[SiH3])Cc1ccc(Cl)cc1	O=C[N]C[SiH3] + [CH2]c1ccc(Cl)cc1	3.295

## Deprotonation enthalpy

substituent	molecule	product	deprotonation enthalpy (eV)
acetyl	CC(=O)c1ccc2nc(-c3ccccc3)[nH]c2c1	CC(=O)c1ccc2nc(-c3ccccc3)[n-]c2c1	14.236
H	c1ccc(-c2nc3ccccc3[nH]2)cc1	c1ccc(-c2nc3ccccc3[n-]2)cc1	14.550
isopropyl	CC(C)c1ccc2nc(-c3ccccc3)[nH]c2c1	CC(C)c1ccc2nc(-c3ccccc3)[n-]c2c1	14.557
bromo	Brc1ccc2nc(-c3ccccc3)[nH]c2c1	Brc1ccc2nc(-c3ccccc3)[n-]c2c1	14.295
methylthio	CSc1ccc2nc(-c3ccccc3)[nH]c2c1	CSc1ccc2nc(-c3ccccc3)[n-]c2c1	14.371
nitro	O=[N+]([O-])c1ccc2nc(-c3ccccc3)[nH]c2c1	O=[N+]([O-])c1ccc2nc(-c3ccccc3)[n-]c2c1	13.990
formyl	O=Cc1ccc2nc(-c3ccccc3)[nH]c2c1	O=Cc1ccc2nc(-c3ccccc3)[n-]c2c1	14.152
cyclopropyl	c1ccc(-c2nc3ccc(C4CC4)cc3[nH]2)cc1	c1ccc(-c2nc3ccc(C4CC4)cc3[n-]2)cc1	14.563
mercapto	Sc1ccc2nc(-c3ccccc3)[nH]c2c1	Sc1ccc2nc(-c3ccccc3)[n-]c2c1	14.355
chloro	Clc1ccc2nc(-c3ccccc3)[nH]c2c1	Clc1ccc2nc(-c3ccccc3)[n-]c2c1	14.321
amino	Nc1ccc2nc(-c3ccccc3)[nH]c2c1	Nc1ccc2nc(-c3ccccc3)[n-]c2c1	14.641
cyano	N#Cc1ccc2nc(-c3ccccc3)[nH]c2c1	N#Cc1ccc2nc(-c3ccccc3)[n-]c2c1	14.042